# Bond strengths of CS(=O)(=O)c1cc(-c2ccccc2)no1, computed (gas phase, 298.15 K, ±3 kJ/mol)

bond: radicals formed; bond dissociation enthalpy (kJ/mol)
- C-S: methyl radical, [CH3] + O=[S](=O)c1cc(-c2ccccc2)no1; 310.7
- C-S: C[S](=O)=O + [c]1cc(-c2ccccc2)no1; 345.0
- C-C: CS(=O)(=O)c1c[c]no1 + phenyl radical, [c]1ccccc1; 520.3
- C-H: [CH2]S(=O)(=O)c1cc(-c2ccccc2)no1 + hydrogen atom, [H]; 438.0
- C-H: CS(=O)(=O)c1[c]c(-c2ccccc2)no1 + hydrogen atom, [H]; 511.8
- C-H: CS(=O)(=O)c1cc(-c2[c]cccc2)no1 + hydrogen atom, [H]; 471.7
- C-H: CS(=O)(=O)c1cc(-c2c[c]ccc2)no1 + hydrogen atom, [H]; 473.1
- C-H: CS(=O)(=O)c1cc(-c2cc[c]cc2)no1 + hydrogen atom, [H]; 473.4